**Reaction thermochemistry (computed, gas phase, 298.15 K, ±0.5 kcal/mol)**

| reaction | type | reaction enthalpy (kcal/mol) | ΔG (kcal/mol) |
| --- | --- | --- | --- |
| NCCSCCl + hydrogen peroxide, OO → NCCS(=O)CCl + water, O | oxidation of the sulfur atom with hydrogen peroxide | -49.2 | -48.2 |
| NCCSCF + methane, C → ethylamine, CCN + CSCF | exchange of groups with methane | 4.1 | 1.6 |